**Deprotonation enthalpies, calculated (gas phase, 298.15 K, ±2 kJ/mol)**

**C#CCN=CC=CO**

ion formed,atom,deprotonation enthalpy (kJ/mol)
C#CCN=CC=C[O-],O,1424.0
[C-]#CCN=CC=CO,C,1566.1

**O=C(O)c1cccc(S(=O)(=O)NCBr)c1**

ion formed,atom,deprotonation enthalpy (kJ/mol)
O=C([O-])c1cccc(S(=O)(=O)NCBr)c1,O,1382.9

**Oc1cc(C(F)F)ccn1**

ion formed,atom,deprotonation enthalpy (kJ/mol)
[O-]c1cc(C(F)F)ccn1,O,1429.2